**Tautomeric equilibria, calculated (isolated molecules, 298.15 K, from a machine-learned potential, ±1.7 kJ/mol)**

{"tautomer_a": "CN1CCOC(C=O)C1", "tautomer_b": "CN1CCOC(=CO)C1", "delta_h_a_to_b_kj_per_mol": 23.7, "delta_g_a_to_b_kj_per_mol": 25.8, "b_at_equilibrium": "<1"}